Conformers, computed (isolated molecules, atoms numbered as in the SMILES, hydrogens last, machine-learned potential, ±0.1 kcal/mol):

O/N=C/[C@H]1O[C@@H](Br)[C@@H]1NO

| conformer | shape | energy above the lowest (kcal/mol) |
| --- | --- | --- |
| 1 | H11-O1-N2-C3 179°; N2-C3-C4-O5 128°; C6-C8-N9-O10 -38°; C8-N9-O10-H17 -127° | 0.00 |
| 2 | H11-O1-N2-C3 178°; N2-C3-C4-O5 134°; C6-C8-N9-O10 -61°; C8-N9-O10-H17 128° | 0.41 |
| 3 | H11-O1-N2-C3 -178°; N2-C3-C4-O5 -124°; C6-C8-N9-O10 -63°; C8-N9-O10-H17 128° | 0.75 |
| 4 | H11-O1-N2-C3 179°; N2-C3-C4-O5 128°; C6-C8-N9-O10 65°; C8-N9-O10-H17 123° | 1.02 |

O/N=C\[C@H]1O[C@H](Br)[C@H]1NO

| conformer | shape | energy above the lowest (kcal/mol) |
| --- | --- | --- |
| 1 | H11-O1-N2-C3 -176°; N2-C3-C4-O5 -176°; C6-C8-N9-O10 53°; C8-N9-O10-H17 -126° | 0.00 |
| 2 | H11-O1-N2-C3 -177°; N2-C3-C4-O5 -174°; C6-C8-N9-O10 -87°; C8-N9-O10-H17 129° | 0.38 |
| 3 | H11-O1-N2-C3 -179°; N2-C3-C4-O5 175°; C6-C8-N9-O10 35°; C8-N9-O10-H17 123° | 0.55 |
| 4 | H11-O1-N2-C3 -177°; N2-C3-C4-O5 165°; C6-C8-N9-O10 -179°; C8-N9-O10-H17 -111° | 1.65 |